**Isomers (computed, isolated molecules, 298.15 K)**

**C13H19N (±3 kJ/mol)**

isomer,enthalpy above the lowest of these (kJ/mol)
N[C@@H]1CC[C@@H](Cc2ccccc2)CC1,0
c1[nH]cc2c1CCC[C@H]1CCCC[C@H]21,10

**C17H22BrN2O3P (±1.4 kJ/mol)**

isomer,enthalpy above the lowest of these (kJ/mol)
C#CN1c2ncccc2CC[C@](Br)(OCC)[C@@H]1[P@@](C)CC(=O)OC,0
C#CN1c2ncccc2CC[C@](Br)(OCC)[C@H]1[P@](C)CC(=O)OC,8
C#CN1c2ncccc2CC[C@](Br)(OCC)[C@H]1[P@@](C)CC(=O)OC,11
C#CN1c2ncccc2CC[C@](Br)(OCC)[C@@H]1[P@](C)CC(=O)OC,11

**C15H18F2N2O2S2 (±1.4 kJ/mol)**

isomer,enthalpy above the lowest of these (kJ/mol)
C[C@H]1C[C@](O)(/C=N/c2cc(F)cc([C@@H](F)CO)n2)[C@@H]2SCS[C@H]12,0
C[C@H]1C[C@](O)(/C=N/c2cc(F)cc([C@@H](F)CO)n2)[C@@H]2SCS[C@@H]12,30
C[C@H]1C[C@](O)(/C=N\c2cc(F)cc([C@H](F)CO)n2)[C@H]2SCS[C@H]12,35
C[C@H]1C[C@](O)(/C=N\c2cc(F)cc([C@H](F)CO)n2)[C@@H]2SCS[C@@H]12,47

**C9H17NO (±0.9 kJ/mol)**

isomer,enthalpy above the lowest of these (kJ/mol)
C=C[C@H](O)C[C@@H](C=C)N(C)C,0
C=C[C@H](O)C[C@H](C=C)N(C)C,0

**C8H9BrS (±0.8 kJ/mol)**

isomer,enthalpy above the lowest of these (kJ/mol)
C#CC[C@H](C=C)S/C=C\Br,0
C#CC[C@H](C=C)S/C=C/Br,5

**C13H16ClOP (±1.1 kJ/mol)**

isomer,enthalpy above the lowest of these (kJ/mol)
C=C[C@H](O/C=C/P(C)C)c1ccc(Cl)cc1,0
C=C[C@H](O/C=C\P(C)C)c1ccc(Cl)cc1,7